Acidities (computed, isolated molecules, 298.15 K, machine-learned potential, ±0.8 kcal/mol):

O=C(Cc1[nH]ncc1Cl)C1CCCC2CCCCCCC21:

ion formed	atom	deprotonation enthalpy (kcal/mol)
O=C([CH-]c1[nH]ncc1Cl)C1CCCC2CCCCCCC21	C	332.8
O=C(Cc1[n-]ncc1Cl)C1CCCC2CCCCCCC21	N	340.4
O=C(Cc1[nH]ncc1Cl)[C-]1CCCC2CCCCCCC12	C	348.3

O=C(Cc1cc(C=Cc2cnoc2)cnc1NO)C1CCCCO1:

ion formed	atom	deprotonation enthalpy (kcal/mol)
O=C(Cc1cc(C=Cc2cnoc2)cnc1[N-]O)C1CCCCO1	N	331.7
O=C(Cc1cc(C=Cc2cnoc2)cnc1N[O-])C1CCCCO1	O	347.2
O=C(Cc1cc(C=Cc2cnoc2)cnc1NO)[C-]1CCCCO1	C	350.1